Electron affinities of radicals, computed (isolated molecules, 298.15 K, machine-learned potential, ±0.5 kcal/mol):

radical,anion,electron affinity (kcal/mol)
CN(C)[CH]C(=O)OO,CN(C)[CH-]C(=O)OO,35.8
CN(C)CC(=O)O[O],CN(C)CC(=O)O[O-],58.0
COC(=O)[CH]C(=O)OO,COC(=O)[CH-]C(=O)OO,73.9
COC(=O)CC(=O)O[O],COC(=O)CC(=O)O[O-],65.7
CO[CH]C(=O)OO,CO[CH-]C(=O)OO,42.2
COCC(=O)O[O],COCC(=O)O[O-],60.7
CP(C)[CH]C(=O)OO,CP(C)[CH-]C(=O)OO,56.6
CP(C)CC(=O)O[O],CP(C)CC(=O)O[O-],60.4